Geometry of CC(=O)N[C@H](O)[C@]1(OC(F)(F)F)C[C@@H]2CC[C@]2(NO)C1, C11H17F3N2O4 (calculated, gas phase, Å, at the energy minimum)

37
CC(=O)N[C@H](O)[C@]1(OC(F)(F)F)C[C@@H]2CC[C@]2(NO)C1
N -1.63 1.52 -0.03
O 2.90 -0.47 2.58
H 1.82 -3.31 1.96
C 0.99 -2.67 1.67
C 0.79 -1.10 -1.40
H -1.30 0.74 -1.92
O -3.72 1.36 -0.84
H 0.47 -4.15 0.04
C 1.09 1.98 -1.91
N 2.83 -0.89 1.20
F 0.93 1.24 -3.01
H 0.78 0.58 1.49
H 3.25 0.42 2.52
H 2.24 -2.61 -0.74
H -0.95 2.10 0.43
H -4.31 3.26 0.79
C 0.38 -3.10 0.32
C 1.50 -1.40 0.96
H -2.85 -0.46 -0.83
O -1.94 -0.72 -0.64
H -2.68 3.33 1.51
H -3.00 4.09 -0.05
C -2.91 1.97 -0.15
H -0.66 -2.80 0.22
C 0.47 -0.28 0.90
C 1.33 -2.11 -0.40
O 1.11 1.28 -0.77
C -1.19 0.44 -0.88
H -0.49 -0.63 1.28
C -3.24 3.24 0.58
H 3.47 -1.67 1.17
F 2.24 2.64 -2.02
F 0.11 2.90 -1.93
C 0.27 0.10 -0.58
H 0.32 -2.54 2.53
H -0.01 -1.52 -2.01
H 1.58 -0.77 -2.07

Rotational constants (GHz): 0.427, 0.267, 0.215